Heats of reaction, calculated (isolated molecules, 298.15 K, ±3 kJ/mol)

reaction	type	reaction enthalpy (kJ/mol)	Gibbs energy of reaction (kJ/mol)
CC(=O)CC(O)CC(F)(F)F + hydrogen, [H][H] = CC(O)CC(O)CC(F)(F)F	hydrogenation of the C=O bond	-56	-17
CC(=O)CC(O)CC(F)(F)F + methanol, CO = COC(C)(O)CC(O)CC(F)(F)F	addition of methanol to the carbonyl group	-27	31
CC(=O)CC(O)CC(F)(F)F + hydrogen cyanide, C#N = CC(O)(C#N)CC(O)CC(F)(F)F	addition of hydrogen cyanide to the carbonyl group	-47	4
CC(=O)CC(O)CC(F)(F)F + hydroxylamine, NO = CC(CC(O)CC(F)(F)F)=NO + water, O	oxime formation	-43	-36
CC(=O)CC(O)CC(F)(F)F + methylamine, CN = CN=C(C)CC(O)CC(F)(F)F + water, O	imine formation with methylamine	-7	-1
CC(=O)CC(O)CC(F)(F)F + chlorine, ClCl = O=C(CCl)CC(O)CC(F)(F)F + hydrogen chloride, Cl	chlorination of a saturated carbon	-97	-94
CC(=O)CC(O)CC(F)(F)F + methane, C = ethane, CC + O=CCC(O)CC(F)(F)F	exchange of groups with methane	45	43
CC(=O)CC(O)CC(F)(F)F = CC(=O)C=CCC(F)(F)F + water, O	loss of water	49	0
CC(=O)Nc1nc(C(C)=O)c[nH]1 + chlorine, ClCl = CC(=O)Nc1nc(C(C)=O)c(Cl)[nH]1 + hydrogen chloride, Cl	chlorination of the aromatic ring	-101	-99
CC(=O)Nc1nc(C(C)=O)c[nH]1 + hydrogen, [H][H] = CC(=O)Nc1nc(C(C)O)c[nH]1	hydrogenation of the C=O bond	-48	-10
CC(=O)Nc1nc(C(C)=O)c[nH]1 + hydrogen cyanide, C#N = CC(=O)Nc1nc(C(C)(O)C#N)c[nH]1	addition of hydrogen cyanide to the carbonyl group	-32	17
CC(=O)Nc1nc(C(C)=O)c[nH]1 + water, O = CC(=O)Nc1nc(C(C)(O)O)c[nH]1	hydration of the carbonyl group	-7	43
CC(=O)Nc1nc(C(C)=O)c[nH]1 + nitric acid, O[N+](=O)[O-] = CC(=O)Nc1nc(C(C)=O)c([N+](=O)[O-])[nH]1 + water, O	nitration of the aromatic ring with nitric acid	-85	-80
CC(=O)Nc1nc(C(C)=O)c[nH]1 + chlorine, ClCl = CC(=O)Nc1nc(C(=O)CCl)c[nH]1 + hydrogen chloride, Cl	chlorination of a saturated carbon	-103	-100
CC(=O)Nc1nc(C(C)=O)c[nH]1 + hydroxylamine, NO = CC(=O)Nc1nc(C(C)=NO)c[nH]1 + water, O	oxime formation	-44	-35
CC(=O)Nc1nc(C(C)=O)c[nH]1 + methylamine, CN = CN=C(C)c1c[nH]c(NC(C)=O)n1 + water, O	imine formation with methylamine	1	6